## Vibrations (calculated, isolated molecules, harmonic)

### c1nc2cc(Nc3csnn3)ncc2s1, C8H5N5S2

Frequencies (harmonic, cm-1): 26, 51, 94, 120, 208, 242, 270, 278, 315, 385, 430, 465, 509, 524, 542, 546, 608, 682, 688, 698, 730, 738, 754, 774, 820, 841, 851, 873, 875, 899, 936, 966, 1010, 1094, 1140, 1176, 1239, 1276, 1295, 1307, 1326, 1359, 1415, 1475, 1511, 1550, 1573, 1626, 1654, 3180, 3205, 3219, 3305, 3641
Zero-point energy: 81.9 kcal/mol
Entropy at 298.15 K (vibrations below 60 cm^-1 counted as 60): 452.0 J/(mol K)
Rotational constants (GHz): 2.010, 0.202, 0.184

### c1nc2cc3c(cc2[nH]1)CCCO3, C10H10N2O

Frequencies (harmonic, cm-1): 80, 124, 171, 274, 289, 331, 368, 400, 410, 417, 442, 501, 521, 640, 671, 693, 737, 764, 768, 831, 850, 870, 886, 890, 912, 945, 968, 1006, 1088, 1105, 1110, 1145, 1180, 1219, 1221, 1244, 1254, 1297, 1316, 1319, 1356, 1378, 1382, 1413, 1421, 1482, 1490, 1500, 1515, 1524, 1541, 1626, 1690, 3004, 3023, 3049, 3079, 3102, 3120, 3174, 3217, 3250, 3688
Zero-point energy: 117.6 kcal/mol
Entropy at 298.15 K (vibrations below 60 cm^-1 counted as 60): 399.3 J/(mol K)
Rotational constants (GHz): 2.352, 0.539, 0.445

### c1nc2ccc(NC[C@H]3CCC[C@H]4CCCC[C@@H]4OC3)cc2o1, C19H26N2O2

Frequencies (harmonic, cm-1): 17, 30, 32, 71, 76, 100, 133, 150, 168, 180, 181, 229, 242, 253, 294, 304, 327, 340, 347, 367, 381, 395, 423, 439, 464, 467, 488, 495, 523, 541, 567, 615, 631, 641, 644, 752, 764, 785, 804, 822, 830, 836, 844, 858, 864, 869, 880, 921, 933, 936, 939, 958, 959, 970, 988, 1000, 1034, 1055, 1066, 1080, 1101, 1102, 1110, 1121, 1122, 1132, 1137, 1149, 1161, 1171, 1176, 1187, 1210, 1226, 1233, 1245, 1257, 1276, 1281, 1286, 1292, 1307, 1314, 1317, 1325, 1336, 1338, 1353, 1366, 1370, 1373, 1378, 1385, 1388, 1391, 1393, 1401, 1412, 1418, 1440, 1468, 1486, 1490, 1491, 1492, 1496, 1499, 1509, 1522, 1523, 1528, 1536, 1566, 1647, 1676, 2968, 2973, 2996, 2998, 3004, 3006, 3010, 3015, 3018, 3023, 3030, 3033, 3034, 3052, 3057, 3062, 3066, 3076, 3078, 3080, 3089, 3174, 3214, 3229, 3280, 3587
Zero-point energy: 269.3 kcal/mol
Entropy at 298.15 K (vibrations below 60 cm^-1 counted as 60): 603.0 J/(mol K)
Rotational constants (GHz): 0.776, 0.080, 0.077

### c1nc2ccc(NC[C@H]3CCC[C@@H]4CCCC[C@H]4OC3)cc2o1, C19H26N2O2

Frequencies (harmonic, cm-1): 21, 24, 30, 76, 85, 118, 153, 165, 173, 187, 200, 238, 243, 254, 273, 313, 334, 337, 360, 366, 386, 430, 438, 447, 461, 479, 486, 508, 523, 543, 585, 625, 632, 642, 646, 748, 764, 785, 795, 822, 829, 832, 841, 858, 859, 867, 876, 904, 918, 934, 950, 959, 961, 971, 975, 1005, 1014, 1040, 1074, 1076, 1087, 1101, 1103, 1117, 1119, 1129, 1138, 1141, 1165, 1171, 1177, 1195, 1205, 1231, 1234, 1251, 1265, 1277, 1283, 1286, 1300, 1307, 1308, 1321, 1325, 1335, 1340, 1365, 1369, 1372, 1378, 1381, 1387, 1388, 1392, 1402, 1404, 1412, 1416, 1434, 1467, 1479, 1489, 1490, 1492, 1494, 1497, 1509, 1518, 1525, 1526, 1536, 1566, 1647, 1676, 2955, 2995, 3002, 3010, 3012, 3014, 3016, 3018, 3020, 3023, 3029, 3041, 3046, 3056, 3065, 3069, 3071, 3077, 3080, 3086, 3094, 3174, 3213, 3230, 3280, 3591
Zero-point energy: 269.6 kcal/mol
Entropy at 298.15 K (vibrations below 60 cm^-1 counted as 60): 595.8 J/(mol K)
Rotational constants (GHz): 0.657, 0.087, 0.084